**Conformers of CN(C)[C@H](N)[C@]1(Cl)C[C@@H]2C[C@](C(F)F)([N+](=O)[O-])CC[C@]2(CN)N1 (computed, gas phase, atoms numbered as in the SMILES, hydrogens last, ±0.1 kcal/mol)**

conformer: shape, energy above the lowest (kcal/mol)
- 1: C1-N2-C4-N5 64°; N2-C4-N5-H31 175°; N2-C4-C6-Cl7 -169°; C10-C11-C12-F13 -55°; C10-C11-N15-O16 -176°, 0.00
- 2: C1-N2-C4-N5 76°; N2-C4-N5-H31 45°; N2-C4-C6-Cl7 -52°; C10-C11-C12-F13 -175°; C10-C11-N15-O16 34°; C8 on C9 axial; C12 on C11 equatorial; N15 on C11 axial; C21 on C20 axial; N23 on C20 equatorial, 3.02
- 3: C1-N2-C4-N5 -63°; N2-C4-N5-H31 57°; N2-C4-C6-Cl7 -44°; C10-C11-C12-F13 -69°; C10-C11-N15-O16 -164°; C8 on C9 equatorial; C12 on C11 axial; N15 on C11 equatorial; C21 on C20 equatorial; N23 on C20 axial, 3.24
- 4: C1-N2-C4-N5 33°; N2-C4-N5-H31 -66°; N2-C4-C6-Cl7 68°; C10-C11-C12-F13 -173°; C10-C11-N15-O16 -140°; C8 on C9 axial; C12 on C11 equatorial; N15 on C11 axial; C21 on C20 axial; N23 on C20 equatorial, 3.42
- 5: C1-N2-C4-N5 -139°; N2-C4-N5-H31 -175°; N2-C4-C6-Cl7 -178°; C10-C11-C12-F13 57°; C10-C11-N15-O16 -12°; C8 on C9 equatorial; C12 on C11 axial; N15 on C11 equatorial; C21 on C20 equatorial; N23 on C20 axial, 3.66